## Bonds broken and formed (calculated, isolated molecules, 298.15 K, bond dissociation enthalpies in kJ/mol, ±2 kJ/mol)

COCOC(=O)C(N)C=O + methane, C → CC(=O)C(N)C=O + COCO
Broken: C-O in COCOC(=O)C(N)C=O 406.4, C-H in methane, C 438.0
Formed: C-C in CC(=O)C(N)C=O 358.9, O-H in COCO 439.5
ΔH = 844.4 - 798.4 = 46.0 kJ/mol

Brc1ccc2ccccc2n1 + hydrogen bromide, Br → Brc1ccc2ccc(Br)nc2c1 + hydrogen, [H][H]
Broken: C-H in Brc1ccc2ccccc2n1 472.4, Br-H in hydrogen bromide, Br 364.7
Formed: C-Br in Brc1ccc2ccc(Br)nc2c1 342.2, H-H in hydrogen, [H][H] 435.4
ΔH = 837.1 - 777.6 = 59.5 kJ/mol

CS(=O)CC(=O)C(=O)CC=O + ammonia, N → CS(=O)CC(N)=O + O=CCC=O
Broken: C-C in CS(=O)CC(=O)C(=O)CC=O 315.8, N-H in ammonia, N 448.6
Formed: C-N in CS(=O)CC(N)=O 434.0, C-H in O=CCC=O 372.6
ΔH = 764.4 - 806.6 = -42.2 kJ/mol

CNC(=O)CN[N+](=O)[O-] + ammonia, N → CNN + O=CCN[N+](=O)[O-]
Broken: N-C in CNC(=O)CN[N+](=O)[O-] 414.8, N-H in ammonia, N 448.6
Formed: N-N in CNN 268.9, C-H in O=CCN[N+](=O)[O-] 378.1
ΔH = 863.4 - 647.0 = 216.4 kJ/mol

OCN1CCN=N1 + methane, C → ethanol, CCO + C1CNN=N1
Broken: C-N in OCN1CCN=N1 337.2, C-H in methane, C 438.0
Formed: C-C in ethanol, CCO 363.9, N-H in C1CNN=N1 385.5
ΔH = 775.2 - 749.4 = 25.8 kJ/mol